# Bond lengths and angles of CSc1cc(Cl)n[nH]1 (computed, gas phase, atoms numbered as in the SMILES, hydrogens last)

bond: length (Å)
C1-S2: 1.798
S2-C3: 1.742
C3:C4: 1.381
C4:C5: 1.409
C5-Cl6: 1.708
C5:N7: 1.319
N7:N8: 1.353
N8:C3: 1.353

angle: value (degrees)
C1-S2-C3: 98.9
S2-C3-C4: 132.8
S2-C3-N8: 120.9
C4-C3-N8: 106.4
C3-C4-C5: 103.5
C4-C5-Cl6: 126.1
C4-C5-N7: 113.5
Cl6-C5-N7: 120.4
C5-N7-N8: 103.2
N7-N8-C3: 113.4